Conformers, computed (isolated molecules, atoms numbered as in the SMILES, hydrogens last, from a machine-learned potential, ±0.004 eV):

**O=C(O)[C@H]1CCC[C@H](c2ccccc2)C1**

conformer	shape	energy above the lowest (eV)
1	O1-C2-O3-H16 -1°; O1-C2-C4-C5 -130°; C7-C8-C9-C10 119°; C2 on C4 axial; C9 on C8 equatorial	0.000
2	O1-C2-O3-H16 1°; O1-C2-C4-C5 8°; C7-C8-C9-C10 -62°; C2 on C4 axial; C9 on C8 equatorial	0.005
3	O1-C2-O3-H16 0°; O1-C2-C4-C5 -110°; C7-C8-C9-C10 4°; C2 on C4 equatorial; C9 on C8 axial	0.084
4	O1-C2-O3-H16 1°; O1-C2-C4-C5 -105°; C7-C8-C9-C10 -132°; C2 on C4 equatorial; C9 on C8 axial	0.086

**O=C(O)[C@H]1CCC[C@@H](c2ccccc2)C1**

conformer	shape	energy above the lowest (eV)
1	O1-C2-O3-H16 -1°; O1-C2-C4-C5 -17°; C7-C8-C9-C10 62°; C2 on C4 equatorial; C9 on C8 equatorial	0.000
2	O1-C2-O3-H16 1°; O1-C2-C4-C5 -104°; C7-C8-C9-C10 64°; C2 on C4 equatorial; C9 on C8 equatorial	0.002
3	O1-C2-O3-H16 180°; O1-C2-C4-C5 -18°; C7-C8-C9-C10 63°; C2 on C4 equatorial; C9 on C8 equatorial	0.214
4	O1-C2-O3-H16 -179°; O1-C2-C4-C5 -100°; C7-C8-C9-C10 65°; C2 on C4 equatorial; C9 on C8 equatorial	0.220
5	O1-C2-O3-H16 -180°; O1-C2-C4-C5 175°; C7-C8-C9-C10 -117°; C2 on C4 equatorial; C9 on C8 equatorial	0.257

**O=C(OO)C1CCCCC1**

conformer	shape	energy above the lowest (eV)
1	O1-C2-O3-O4 0°; C2-O3-O4-H11 0°; O1-C2-C5-C6 -63°; C2 on C5 equatorial; hydrogen bond O4-H···O1 1.83 Å	0.000
2	O1-C2-O3-O4 0°; C2-O3-O4-H11 0°; O1-C2-C5-C6 -65°; C2 on C5 equatorial; hydrogen bond O4-H···O1 1.82 Å	0.046
3	O1-C2-O3-O4 0°; C2-O3-O4-H11 0°; O1-C2-C5-C6 -143°; C2 on C5 axial; hydrogen bond O4-H···O1 1.82 Å	0.047
4	O1-C2-O3-O4 -1°; C2-O3-O4-H11 1°; O1-C2-C5-C6 -132°; C2 on C5 equatorial; hydrogen bond O4-H···O1 1.83 Å	0.049